## Geometry (computed, isolated molecules, Å, at the energy minimum)

52
C18H29N3OS
H 4.0422 -1.4608 1.3402
N 3.4068 -3.9159 -2.0716
C 2.5471 -2.9604 -2.4257
C 0.3617 2.4044 1.8086
H -2.2004 -3.3984 -3.2516
H 2.4482 -2.1543 1.6468
H -0.3532 4.1380 3.8579
H -0.1777 -2.5580 -2.2362
H -3.0317 3.7936 1.2360
C -2.3873 -2.8977 -0.5798
S -1.1355 2.4955 0.7649
C 2.3609 -2.0356 -1.3780
H -3.9516 -0.7668 -1.3067
H 0.1174 1.8482 2.7132
C -2.1216 3.6025 1.8029
C 2.3956 -0.4136 0.3353
C 0.1086 -1.1595 -0.6388
H -3.7585 -2.6263 -2.9404
O 1.0579 -0.2617 2.3324
H -2.4017 3.0717 2.7148
C -0.6381 -1.6324 -1.8783
H -0.3785 -0.2708 -0.2297
H 0.3586 5.5875 3.1782
H 4.4129 -4.2106 -0.3270
H -2.7155 0.1551 -2.1659
H -1.1621 5.4241 1.2095
C -2.1424 -1.8847 -1.6968
H 3.1785 0.2698 -0.0008
H -2.5060 -1.7586 -3.8330
C -1.3913 4.8929 2.1358
H -2.0976 -2.5003 0.3925
C -2.6838 -2.4508 -3.0082
H -1.8217 -3.8146 -0.7555
H 1.6032 -0.0213 -1.6754
C 1.5732 -0.8321 -0.9426
C 0.8986 3.7842 2.1487
H 0.0768 -1.9241 0.1406
N 3.7583 -3.6160 -0.7982
H -2.5499 -0.1490 -0.4352
H -2.0537 5.5310 2.7247
C 3.0775 -1.6874 0.8883
H -3.4456 -3.1585 -0.5307
H 1.1821 4.2901 1.2215
C 3.1535 -2.4954 -0.3620
N 1.3361 1.6204 1.0977
H -0.5099 -0.8912 -2.6760
C 1.5402 0.2946 1.3636
H 1.6782 1.9848 0.2238
C -0.1070 4.6372 2.9159
H 2.1214 -2.9842 -3.4146
H 1.8049 3.6500 2.7435
C -2.8781 -0.5841 -1.3788
SMILES: CC(C)(C)CC[C@@H]1c2cn[nH]c2C[C@@H]1C(=O)N[C@H]1CCCCS1

33
C10H14ClFN4O3
C 1.6664 -1.7227 2.6774
N 0.9308 0.3481 1.6419
H -1.3352 3.7024 -2.0437
C 1.5245 -3.4340 0.7802
C -1.1152 1.6649 -1.3508
C -2.5255 1.5687 -0.7702
H -0.7018 3.5903 -0.4079
C 0.5575 -0.8686 2.0505
N 1.6600 -2.5104 -0.1242
H -1.8131 1.6746 -3.4029
F 2.9080 -1.3220 2.2485
H 0.8586 0.8814 -0.9932
C -0.6740 3.1271 -1.3946
C -1.1268 1.1075 -2.7728
Cl 1.5931 -1.5800 4.4179
H -0.4389 -0.2250 -0.5710
H -2.5913 2.0246 0.2177
O -0.5619 -1.3428 1.9848
C -0.1306 0.8224 -0.5293
C -0.0056 1.2132 0.9381
H -0.9639 1.1230 1.4447
H -3.2348 2.0859 -1.4175
H 1.9132 0.5603 1.6328
N 1.4665 -4.5450 -1.0261
H -2.8409 0.5280 -0.6844
C 1.4858 -3.1973 2.2495
H 0.3410 3.2163 -1.7857
H 0.3477 2.2358 1.0531
H -1.4458 0.0646 -2.7777
O 1.3509 -4.1021 3.0201
N 1.4073 -4.6883 0.2104
O 1.6280 -3.1607 -1.2943
H -0.1334 1.1598 -3.2212
SMILES: CC(C)(C)CCNC(=O)[C@@](F)(Cl)C(=O)c1nnon1

36
C15H19NS
C 3.0420 -2.3337 1.5219
H -4.5402 2.9629 -2.3335
H 3.8229 -1.6582 -1.0103
H 1.9123 0.8869 0.9690
H 0.9346 -0.7126 -0.6895
H 3.9973 -2.0791 1.9825
C -3.6599 0.4494 -1.8088
H 3.1902 -3.2275 0.9134
H -0.1203 -1.3749 1.5906
C 1.2652 -1.5681 -0.0956
H 1.5531 -0.1700 2.3427
S -1.3972 -2.3772 -0.1600
H -1.8575 5.0047 0.0134
H 3.2036 0.3573 2.0473
C -3.1523 1.6708 -1.3015
C 2.5374 -1.1714 0.6693
C 3.6039 -0.8086 -0.3622
N -3.2566 4.0809 -1.1987
H 1.5112 -2.3610 -0.8062
C -2.0561 1.6445 -0.4124
H -0.7493 2.9272 0.7521
C -1.5860 2.8888 0.0673
H 2.3455 -2.5796 2.3242
H -0.6465 0.4116 0.6441
C 0.1122 -2.0565 0.7732
C -2.2012 4.0428 -0.3419
H 3.2716 0.0192 -0.9903
H 4.5304 -0.5099 0.1299
C -3.6990 2.9285 -1.6489
C -3.0921 -0.7387 -1.4452
C -1.9871 -0.7707 -0.5475
H -4.4997 0.4675 -2.4910
C -1.4821 0.4042 -0.0413
C 2.2799 0.0445 1.5586
H 0.3440 -3.0221 1.2221
H -3.4742 -1.6720 -1.8366
SMILES: CC(C)(C)CCSc1ccc2cnccc2c1

26
C8H15N3
H -0.6748 -1.5181 -0.6084
H -2.3912 0.8153 -0.0190
H 0.8344 0.8166 2.8389
H 2.9866 -1.2077 -4.2259
C -1.8089 1.3908 0.7006
H 0.8289 1.0915 -0.1120
H -1.4064 2.2682 0.1905
H -0.4893 -1.3217 2.3858
H -2.4933 1.7376 1.4762
C 0.3556 0.1756 0.2559
H -1.9533 -0.4148 2.7767
H 0.9102 0.2277 -3.7209
N 2.7210 -2.1353 -2.4426
C 1.3190 -0.5306 -3.0795
H 1.1437 -0.4122 0.7334
C -1.2773 -0.6938 1.9673
H -0.8888 -0.0235 -1.5080
C -0.1659 -0.6147 -0.9454
N 2.4171 -1.2513 -3.4006
C 0.0200 1.3838 2.3859
N 1.8334 -1.9944 -1.5018
H 0.4404 2.2949 1.9575
H -1.8453 -1.2927 1.2557
C -0.6876 0.5553 1.3152
C 0.9463 -1.0167 -1.8521
H -0.6746 1.6703 3.1768
SMILES: CC(C)(C)CCc1c[nH]nn1

40
C14H16FN7OS
C 0.9291 -3.2039 -0.5359
N 1.0849 -3.4117 -2.8552
H 1.2660 0.1314 4.5575
C 0.5535 -2.5347 0.6365
C -0.3605 -0.7548 -0.7579
C 0.5061 0.6260 1.9757
H -1.2897 2.8313 3.9628
H 0.5028 1.2736 1.0937
H -0.4793 -1.1968 2.5998
N -1.1439 1.1022 -7.0170
H -1.9489 1.4238 3.1393
H -0.8651 0.1960 -0.8195
H 1.1533 3.2197 4.1384
H -0.4868 -0.0975 4.5316
H -1.2279 2.7370 2.2019
H 0.7548 -2.9539 1.6119
F -1.9040 2.3942 -5.2664
C 0.2307 1.4883 3.2156
N -0.4981 -0.1028 -7.0436
C 0.3070 0.6482 4.4891
C 0.0096 -1.4110 -1.9123
C -0.4691 -0.5302 1.7375
H 1.2801 3.1941 2.3773
C -1.1404 2.1545 3.1207
C -1.3247 1.3487 -5.7577
H 0.2059 1.2856 5.3685
C 0.6639 -2.6531 -1.7909
H 1.5172 0.2147 2.0533
C -0.7889 0.2004 -3.5668
N -0.3012 -0.5578 -5.8622
H 2.3000 2.1313 3.3520
H -1.4813 -0.1426 1.6122
C 1.3053 2.5727 3.2737
H 0.1341 -1.5625 -3.9649
O -1.2508 1.0560 -2.8609
S 1.7175 -4.6924 -0.8187
N -0.8231 0.3539 -4.9975
N 1.6518 -4.5004 -2.5138
C -0.0875 -1.3156 0.5134
N -0.2021 -0.9621 -3.2212
SMILES: CC(C)(C)CCc1cc(NC(=O)n2nnnc2F)c2nnsc2c1

32
C11H17N3O
H 0.8828 -0.4969 -1.3755
H -2.9037 1.7963 -3.6314
C -1.4237 0.8054 -0.7534
C -1.9647 0.7019 -2.0235
H 1.5932 -0.5839 2.2709
H -1.5807 4.3425 0.9017
O -0.3334 1.6146 1.8497
H 3.0241 -1.5950 -1.0591
H 3.3005 -0.5904 0.3679
C 2.8792 -1.5348 0.0207
H -0.1884 -3.1127 0.1726
H 3.4407 -2.3471 0.4841
N -2.4860 3.0385 -2.0696
C 1.2487 -1.5483 1.8976
H -1.3018 -1.2845 -0.5352
H 0.2122 -1.6728 2.2099
C 0.6804 -0.4556 -0.2997
C 1.3972 -1.6305 0.3795
C -2.4750 1.8358 -2.6399
C -1.4566 2.1036 -0.2109
C 0.8511 -2.9660 -0.1211
H -0.7740 4.0098 2.4270
H 1.1110 0.4749 0.0753
C -0.9143 2.4368 1.1600
H 0.9119 -3.0299 -1.2096
H 1.4298 -3.7914 0.2959
N -1.1323 3.7100 1.5405
H -1.0594 -0.3906 0.9734
C -0.8361 -0.4043 -0.0888
H 1.8354 -2.3353 2.3740
N -1.9760 3.1534 -0.8533
H -1.9922 -0.2538 -2.5298
SMILES: CC(C)(C)CCc1ccnnc1C(N)=O